Calculated enthalpies of isomers of C11H15NO (gas phase, 298.15 K, ±0.2 kcal/mol)

isomer                  ΔH relative to the lowest isomer listed (kcal/mol)
C/C(=C/c1ccc(N)cc1)CCO  1.1
C/C(=C\c1ccc(N)cc1)CCO  0.0